Calculated bond dissociation enthalpy by substituent (isolated molecules, 298.15 K, ±1.8 kJ/mol)

{"substituent": "formyl", "molecule": "NCC(=O)CC=O", "product": "[CH2]N + O=[C]CC=O", "bond_dissociation_enthalpy_kj_per_mol": 326}
{"substituent": "ethyl", "molecule": "CCCC(=O)CN", "product": "CCC[C]=O + [CH2]N", "bond_dissociation_enthalpy_kj_per_mol": 322}
{"substituent": "H", "molecule": "CC(=O)CN", "product": "C[C]=O + [CH2]N", "bond_dissociation_enthalpy_kj_per_mol": 322}
{"substituent": "propynyl", "molecule": "CC#CCC(=O)CN", "product": "CC#CC[C]=O + [CH2]N", "bond_dissociation_enthalpy_kj_per_mol": 327}
{"substituent": "methylsulfonyl", "molecule": "CS(=O)(=O)CC(=O)CN", "product": "CS(=O)(=O)C[C]=O + [CH2]N", "bond_dissociation_enthalpy_kj_per_mol": 340}